# Calculated bond lengths and angles of CP(C)c1ncco1 (isolated molecules, atoms numbered as in the SMILES, hydrogens last)

bond	length (Å)
C1-P2	1.838
P2-C3	1.829
P2-C4	1.819
C4:N5	1.296
N5:C6	1.391
C6:C7	1.348
C7:O8	1.366
O8:C4	1.363

angle	value (degrees)
C1-P2-C3	100.8
C1-P2-C4	98.4
C3-P2-C4	97.5
P2-C4-N5	129.0
P2-C4-O8	117.1
N5-C4-O8	113.7
C4-N5-C6	104.6
N5-C6-C7	109.0
C6-C7-O8	108.1
C7-O8-C4	104.6